Calculated binding of pairs of molecules (isolated molecules, best geometry found, against the relaxed molecules far apart, machine-learned potential, ±0.1 kcal/mol)

| pair | energy gained on contact (kcal/mol) |
| --- | --- |
| fluoride, [F-] with ethanol, CCO | 31.4 |
| c1cnc[nH]1 with formamide, NC=O | 9.0 |
| SN1C=CCC1 with pyridine, c1ccncc1 | 4.8 |
| O[C@@H](S)C(F)F with acetaldehyde, CC=O | 8.3 |
| OB(O)/C=C/F with chloroform, ClC(Cl)Cl | 3.7 |
| NCOC=O with ethanol, CCO | 6.2 |

10
[F-] and CCO, energy gained on contact 31.4 kcal/mol
F -2.251 0.319 -1.081
C 0.539 0.739 0.510
C 0.447 -0.637 -0.140
O -0.793 -1.233 0.060
H 1.508 1.210 0.315
H 0.401 0.654 1.589
H -0.259 1.362 0.107
H 1.224 -1.292 0.276
H 0.668 -0.523 -1.214
H -1.484 -0.601 -0.424

15
c1cnc[nH]1 and NC=O, energy gained on contact 9.0 kcal/mol
C 0.740 -0.932 1.395
C 0.682 -2.263 1.085
N -0.481 -2.551 0.408
C -1.112 -1.402 0.318
N -0.421 -0.389 0.901
H 1.471 -0.340 1.914
H 1.403 -3.028 1.311
H -2.067 -1.246 -0.153
H -0.668 0.596 0.880
N 0.420 1.412 -1.655
C -0.240 2.413 -1.044
O -0.756 2.341 0.058
H 0.504 0.513 -1.209
H 0.801 1.542 -2.572
H -0.275 3.335 -1.637

24
SN1C=CCC1 and c1ccncc1, energy gained on contact 4.8 kcal/mol
S -2.304 -0.055 2.146
N -2.352 -0.155 0.460
C -2.165 -1.404 -0.161
C -1.638 -1.295 -1.383
C -1.431 0.166 -1.704
C -1.558 0.817 -0.319
H -1.008 -0.377 2.370
H -2.497 -2.288 0.361
H -1.497 -2.109 -2.074
H -0.466 0.381 -2.161
H -2.210 0.524 -2.383
H -0.571 0.930 0.139
H -2.054 1.784 -0.327
C 2.485 0.818 -0.476
C 2.039 -0.493 -0.569
C 1.455 -1.077 0.549
N 1.298 -0.447 1.716
C 1.735 0.814 1.792
C 2.330 1.487 0.732
H 2.942 1.309 -1.324
H 2.133 -1.055 -1.486
H 1.084 -2.093 0.504
H 1.592 1.309 2.744
H 2.659 2.509 0.855